Conformers, computed (gas phase, atoms numbered as in the SMILES, hydrogens last, from a machine-learned potential, ±0.1 kcal/mol):

O=[N+]([O-])C#CCc1ccco1:

conformer: shape; energy above the lowest (kcal/mol)
1: C5-C6-C7-C8 -114°; 0.00
2: C5-C6-C7-C8 -114°; 0.07

C=CC/C=C/N:

conformer: shape | energy above the lowest (kcal/mol)
1: C1-C2-C3-C4 118°; C2-C3-C4-C5 116°; C4-C5-N6-H14 -146° | 0.00
2: C1-C2-C3-C4 -8°; C2-C3-C4-C5 118°; C4-C5-N6-H14 147° | 0.15
3: C1-C2-C3-C4 121°; C2-C3-C4-C5 -120°; C4-C5-N6-H14 -146° | 0.68
4: C1-C2-C3-C4 121°; C2-C3-C4-C5 -115°; C4-C5-N6-H14 17° | 0.74